Reaction enthalpies from bond strengths (calculated, isolated molecules, 298.15 K, bond dissociation enthalpies in kJ/mol, ±1.8 kJ/mol)

O=CCCOO + F (hydrogen fluoride) → O=CF + CCOO
Broken: C-C in O=CCCOO 352.1, F-H in F (hydrogen fluoride) 570.3
Formed: C-F in O=CF 504.0, C-H in CCOO 429.0
ΔH = 922.4 - 933.0 = -10.6 kJ/mol